**Electron affinities of radicals (computed, isolated molecules, 298.15 K, machine-learned potential, ±0.6 kcal/mol)**

radical,anion,electron affinity (kcal/mol)
[CH2]C(=O)c1cc2cccc(OC(C)=O)c2[nH]1,[CH2-]C(=O)c1cc2cccc(OC(C)=O)c2[nH]1,55.8
[CH2]C(=O)Oc1cccc2cc(C(C)C)[nH]c12,[CH2-]C(=O)Oc1cccc2cc(C(C)C)[nH]c12,57.1
[CH2]C(=O)Oc1cccc2cc(C(C)=O)[nH]c12,[CH2-]C(=O)Oc1cccc2cc(C(C)=O)[nH]c12,61.2
CC(=O)Oc1cccc2c1[N]C(C(C)C)=C2,CC(=O)Oc1cccc2cc(C(C)C)[n-]c12,64.4
CC(=O)Oc1cccc2c1[N]C(C(C)=O)=C2,CC(=O)Oc1cccc2cc(C(C)=O)[n-]c12,73.9